Geometry (computed, gas phase, Å, at the energy minimum):

13
C4H7OP
H -2.0914 0.3819 1.2080
C 1.3661 -0.9931 0.3280
H 0.9205 -1.8677 -0.1618
H 2.2427 -1.3467 0.8690
P 0.1504 -0.4188 1.6031
C -1.3535 -0.0861 0.5555
H 0.6139 0.9119 1.6791
H -1.7595 -1.0591 0.2748
O 1.8292 -0.0443 -0.6082
H -0.8393 2.0115 -2.4789
C -1.1611 0.7324 -0.6331
H 1.0639 0.3683 -1.0197
C -0.9820 1.4097 -1.6158

Structure: C#CC[P@@H]CO

16
C5H6F3OP
F 2.4091 -2.0310 -1.0559
C 0.8229 -0.5459 0.6718
H -0.4454 1.7650 -0.5597
F 0.3215 -2.1373 -1.5347
H -0.0413 -1.2096 0.7111
F 1.6252 -0.8782 -2.7001
O 1.1362 -0.2393 -0.7001
H -3.8505 -0.4976 0.5341
C -0.8459 1.6968 0.4500
C -2.0419 0.8676 0.4675
H 1.6747 -1.0354 1.1433
C -2.9952 0.1309 0.5094
C 1.3665 -1.3059 -1.4780
H -1.0778 2.7034 0.7984
P 0.4215 0.9830 1.6082
H 1.5204 1.7337 1.1348

Structure: C#CC[P@@H]COC(F)(F)F

11
C3H6NP
H 2.5633 0.2475 1.0108
P 1.1735 -1.0303 -0.3185
H 0.9645 0.6283 1.3374
N 1.6221 0.2740 0.6597
H 0.0945 0.4500 -1.8959
C -0.2851 -0.2742 -1.1751
H -2.5867 1.3486 1.2570
C -1.9295 0.8877 0.5625
C -1.2113 0.3647 -0.2540
H -0.7838 -1.0695 -1.7316
H 0.3783 -1.8268 0.5476

Structure: C#CC[P@@H]N

22
C10H11P
H -2.2847 -1.0129 -0.8033
H 1.3007 1.7808 3.4910
C 1.3867 0.1370 -0.9549
C -1.4887 -0.5855 2.8205
H 2.4211 0.4534 -0.9965
C 0.5058 1.1034 3.3036
C 0.5289 0.4634 -2.0040
C -0.8005 0.0490 -1.9234
H -1.8202 -1.0708 3.7396
H 0.1680 -2.2941 2.2099
C -0.3960 -0.9988 0.2234
H 1.9253 1.7793 -2.9712
H -2.3510 -0.0600 2.4081
C 0.9336 -0.5784 0.1470
P -1.0672 -1.9518 1.6187
H 0.2729 1.9010 -3.5806
C -1.2544 -0.6807 -0.8327
H -1.4839 0.2909 -2.7273
H 1.2730 0.5211 -4.0153
C -0.4113 0.3476 3.0982
C 1.0278 1.2112 -3.2072
H 1.6142 -0.8050 0.9561

Structure: C#CC[P@@H]c1ccc(C)cc1